**Geometry (computed, gas phase, Å, at the energy minimum)**

43
C16H20N4O2S
H -0.3141 -3.3911 -0.2886
C -2.3154 -2.4364 2.3812
C 2.8962 0.1772 1.8511
C 2.7588 0.1057 0.4742
H -3.2878 -2.6569 1.9307
C 1.4690 2.9673 -2.6888
N -0.5770 1.8703 -2.2020
C -1.1058 -2.8337 0.2106
C 0.7586 1.8811 -2.1952
C 1.7130 0.8055 -0.1289
H 2.5492 2.9773 -2.6950
N -0.5996 4.0462 -3.1787
S 0.7011 -0.8735 -2.0596
H -2.8391 -0.6939 0.2727
H -2.8296 -0.3634 2.7334
H 3.6911 -0.3582 2.3503
C -1.8932 -0.5248 0.7979
H 0.2763 2.2334 2.4072
H -0.2814 -3.1048 2.1774
C 0.7347 4.0387 -3.1704
N 0.8480 1.5564 0.5548
H -1.4674 -4.3178 1.7337
C 1.9916 0.9458 2.5747
H -2.2613 2.9322 -2.7057
C -1.2405 -3.2532 1.6711
H 0.1436 -1.1517 0.6174
H -2.3798 -2.7226 3.4319
H 2.0593 1.0316 3.6492
C 0.9944 1.6172 1.8814
H 3.4217 -0.4985 -0.1275
C -2.0363 -0.9417 2.2579
H -2.0380 -3.0322 -0.3257
C -0.8084 -1.3442 0.1137
C -1.1797 2.9500 -2.6962
N -0.7195 -0.9202 -1.2961
O 0.4660 -0.7869 -3.4624
H -1.2507 -0.0875 -1.5393
H -1.1079 -0.7034 2.7869
C 1.4965 0.6994 -1.6208
O 1.5266 -1.9035 -1.5092
H 2.4638 0.6098 -2.1190
H 1.2256 4.9181 -3.5662
H -1.6525 0.5368 0.7158
SMILES: O=S(=O)(NC1CCCCC1)[C@H](c1ccccn1)c1ccncn1